# Computed isomers (isolated molecules, 298.15 K)

## C4H8N2O3 (±0.8 kJ/mol)

| isomer | ΔH relative to the lowest isomer listed (kJ/mol) |
| --- | --- |
| C/N=C(/C[N+](=O)[O-])OC | 13 |
| C/N=C(\C[N+](=O)[O-])OC | 0 |

## C7H11NO2 (±1.9 kJ/mol)

| isomer | ΔH relative to the lowest isomer listed (kJ/mol) |
| --- | --- |
| CCCC(=O)/N=C/[C@H]1CO1 | 225 |
| CC(=O)C[C@H](C#N)CCO | 101 |
| NC/C=C/[C@H]1C[C@H]1C(=O)O | 151 |
| CN(C)C1=C[C@H]1CC(=O)O | 274 |
| C=C[C@H](O/C=C\N)C(C)=O | 226 |
| C=CN[C@H](C(=O)O)C1CC1 | 163 |
| CC/C=C/C=N/OC(C)=O | 238 |
| C[C@H]1CCN(C=O)C(=O)C1 | 0 |
| NC[C@H](CO)c1ccco1 | 147 |
| NC(=O)C[C@H](C=O)C1CC1 | 117 |
| CC/C=C/[C@H](C=O)C(N)=O | 97 |
| C=C(C)/C=N/C(=O)COC | 207 |

## C11H20O2Si (±1 kJ/mol)

| isomer | ΔH relative to the lowest isomer listed (kJ/mol) |
| --- | --- |
| CC(=O)C[C@H]1CC[C@H]([Si](C)(C)C)C1=O | 1 |
| CC(=O)C[C@H]1CC[C@@H]([Si](C)(C)C)C1=O | 0 |

## C8H11NO3 (±0.9 kJ/mol)

| isomer | ΔH relative to the lowest isomer listed (kJ/mol) |
| --- | --- |
| COC(=O)[C@H]1CCC[C@H](C#N)O1 | 0 |
| COC(=O)[C@H]1CCC[C@@H](C#N)O1 | 2 |

## C10H7ClO (±2 kJ/mol)

| isomer | ΔH relative to the lowest isomer listed (kJ/mol) |
| --- | --- |
| C=Cc1ccc2cc(Cl)oc2c1 | 39 |
| C=Cc1cc2ccc(Cl)cc2o1 | 14 |
| C#C[C@H]1O[C@@H]1c1ccc(Cl)cc1 | 238 |
| Clc1ccc(-c2ccccc2)o1 | 12 |
| C#CCC(=O)c1cccc(Cl)c1 | 128 |
| Clc1cccc(-c2ccco2)c1 | 0 |

## C9H7F2N7OS (±1.3 kJ/mol)

| isomer | ΔH relative to the lowest isomer listed (kJ/mol) |
| --- | --- |
| CN(CC(F)F)c1snnc1C#C/N=N\c1ncno1 | 17 |
| CN(CC(F)F)c1snnc1C#C/N=N/c1ncno1 | 0 |

## C17H23N3S (±1.3 kJ/mol)

| isomer | ΔH relative to the lowest isomer listed (kJ/mol) |
| --- | --- |
| C[C@H](c1ccc2cn[nH]c2c1)N1CC[C@@H]2CCCS[C@H]2C1 | 0 |
| C[C@H](c1ccc2cn[nH]c2c1)N1CC[C@H]2CCCS[C@H]2C1 | 8 |
| C[C@H](c1ccc2cn[nH]c2c1)N1CC[C@@H]2CCCS[C@@H]2C1 | 8 |
| C[C@H](c1ccc2cn[nH]c2c1)N1CC[C@H]2CCCS[C@@H]2C1 | 21 |

## C12H19NO4 (±1.1 kJ/mol)

| isomer | ΔH relative to the lowest isomer listed (kJ/mol) |
| --- | --- |
| O=C(O)[C@H]1CCCC[C@]2(C(=O)O)NCCC[C@H]12 | 0 |
| O=C(O)[C@H]1CCCC[C@@]2(C(=O)O)NCCC[C@H]12 | 1 |
| O=C(O)[C@H]1CCCC[C@]2(C(=O)O)NCCC[C@@H]12 | 15 |
| O=C(O)[C@H]1CCCC[C@@]2(C(=O)O)NCCC[C@@H]12 | 5 |